Calculated geometry and vibrations (gas phase, Å, at the energy minimum)

**C/C(O)=C/B(O)O, C3H7BO3**

14
C/C(O)=C/B(O)O C3H7BO3
C 1.8500 0.8415 1.0945
C 0.0329 -0.6158 0.1295
B -1.2447 -0.8424 -0.6877
O -1.8446 -2.0546 -0.8920
O -1.8553 0.2469 -1.2721
H 2.6130 1.2773 0.4507
H -2.6444 0.0081 -1.7619
C 0.6088 0.5941 0.3068
H 0.5368 -1.4439 0.6116
H -0.6734 1.5436 -0.7146
H -1.3816 -2.7770 -0.4690
H 2.2271 -0.0790 1.5289
O 0.1314 1.7419 -0.2123
H 1.6441 1.5593 1.8875

Vibrational wavenumbers, cm⁻¹: 86, 134, 174, 200, 352, 366, 466, 485, 530, 567, 589, 656, 728, 802, 848, 926, 1009, 1034, 1039, 1067, 1163, 1313, 1364, 1407, 1441, 1461, 1482, 1499, 1688, 3051, 3119, 3157, 3170, 3665, 3865, 3898
Zero-point energy: 69.8 kcal/mol
Entropy at 298.15 K (vibrations below 60 cm^-1 counted as 60): 358.2 J/(mol K)
Rotational constants (GHz): 5.584, 1.600, 1.253

**C/C(O)=C/C#N, C4H5NO**

11
C/C(O)=C/C#N C4H5NO
H 0.4499 -1.7181 -0.5966
N -0.3031 -1.9057 2.5893
C -0.0910 -1.5775 1.4963
C 0.1393 -1.0577 0.1943
C -0.0389 0.2592 -0.0285
H 0.9313 1.6923 -1.2462
H -0.7539 1.4046 -1.6584
C 0.1689 0.9209 -1.3422
O -0.4270 1.1241 0.9250
H -0.5517 0.6567 1.7610
H 0.4760 0.2011 -2.0941

Vibrational wavenumbers, cm⁻¹: 134, 144, 183, 370, 451, 473, 533, 614, 628, 739, 920, 1002, 1057, 1068, 1188, 1340, 1397, 1442, 1481, 1493, 1700, 2260, 3057, 3127, 3164, 3248, 3743
Zero-point energy: 52.8 kcal/mol
Entropy at 298.15 K (vibrations below 60 cm^-1 counted as 60): 327.7 J/(mol K)
Rotational constants (GHz): 9.869, 2.289, 1.880

**C/C(O)=C\C#N, C4H5NO**

11
C/C(O)=C\C#N C4H5NO
C -0.3684 0.3717 0.1405
O -1.3002 1.2726 0.5218
H 0.3492 1.4620 -1.5273
C -0.3495 -0.8165 1.0318
H -1.2879 2.0269 -0.0742
H -1.3248 -1.3005 1.0109
C 1.4013 -0.3928 -1.3151
N 2.1997 -1.1679 -1.6408
H 0.4132 -1.5243 0.7244
C 0.4268 0.5660 -0.9272
H -0.1593 -0.4972 2.0554

Vibrational wavenumbers, cm⁻¹: 139, 156, 171, 391, 445, 460, 498, 522, 578, 789, 858, 1036, 1058, 1069, 1225, 1283, 1402, 1465, 1485, 1487, 1704, 2274, 3056, 3126, 3168, 3188, 3815
Zero-point energy: 52.7 kcal/mol
Entropy at 298.15 K (vibrations below 60 cm^-1 counted as 60): 329.1 J/(mol K)
Rotational constants (GHz): 8.906, 2.253, 1.818

**C/C(O)=C\C(N)=O, C4H7NO2**

14
C/C(O)=C\C(N)=O C4H7NO2
H -0.2696 -1.6891 2.1801
H 0.9552 0.9997 -2.6160
H 1.7641 1.0360 1.7211
C 0.4657 0.4353 -0.1890
C -0.7522 -0.9069 1.5960
H -1.3316 -1.3292 0.7852
H 1.2855 1.1174 -0.3874
O 1.1094 0.4288 2.0769
C 0.2899 0.0151 1.0764
H -0.4161 0.2654 -3.3543
H -1.4099 -0.3546 2.2669
N 0.0453 0.5916 -2.5250
O -1.3647 -0.6577 -1.2919
C -0.3711 0.0483 -1.3390

Vibrational wavenumbers, cm⁻¹: 50, 106, 180, 227, 244, 357, 404, 468, 502, 517, 548, 664, 750, 821, 858, 993, 1036, 1073, 1088, 1233, 1239, 1353, 1402, 1473, 1485, 1500, 1626, 1700, 1754, 3053, 3118, 3142, 3196, 3608, 3745, 3815
Zero-point energy: 70.5 kcal/mol
Entropy at 298.15 K (vibrations below 60 cm^-1 counted as 60): 365.5 J/(mol K)
Rotational constants (GHz): 5.451, 1.699, 1.306